Dissociation curves of CO (methanol) and OC=O, O···H (computed, isolated molecules, molecules kept rigid in the shapes that they have in contact, zero with the same shapes far apart, machine-learned potential, ±0.4 kJ/mol):

| distance (Å) | energy (kJ/mol) |
| --- | --- |
| 1.35 | -15 |
| 1.55 | -43 |
| 1.75 | -49 |
| 1.95 | -46 |
| 2.15 | -40 |
| 2.45 | -30 |
| 2.75 | -22 |
| 3.25 | -13 |
| 3.75 | -8 |
| 4.75 | -3 |
| 5.75 | -1 |
| 7.75 | 0 |